**Computed enthalpies of isomers of C6H13NO4S (isolated molecules, 298.15 K, machine-learned potential, ±0.01 eV)**

isomer: relative enthalpy (eV)
- CS(=O)(=O)CO[C@H]1C[C@@H]1[C@H](N)O: 0.000
- CS(=O)(=O)CO[C@H]1C[C@@H]1[C@@H](N)O: 0.032
- CS(=O)(=O)CO[C@H]1C[C@H]1[C@@H](N)O: 0.075
- CS(=O)(=O)CO[C@H]1C[C@H]1[C@H](N)O: 0.083